Bond strengths, calculated (gas phase, 298.15 K, ±2 kJ/mol)

CC(=O)Nc1ccc(CO)[nH]1

bond	radicals formed	bond dissociation enthalpy (kJ/mol)
C-N	C[C]=O + [NH]c1ccc(CO)[nH]1	312.6
C-O	[CH2]c1ccc(NC(C)=O)[nH]1 + [OH]	330.1
N-H	CC(=O)[N]c1ccc(CO)[nH]1 + [H]	346.5
C-H	CC(=O)Nc1ccc([CH]O)[nH]1 + [H]	352.0
N-H	CC(=O)NC1=CC=C(CO)[N]1 + [H]	359.4
C-C	[CH3] + O=[C]Nc1ccc(CO)[nH]1	378.1
C-H	[CH2]C(=O)Nc1ccc(CO)[nH]1 + [H]	407.3
O-H	CC(=O)Nc1ccc(C[O])[nH]1 + [H]	446.6
C-C	CC(=O)Nc1cc[c][nH]1 + [CH2]O	452.7
C-N	CC([NH])=O + OCc1cc[c][nH]1	495.4
C-H	CC(=O)Nc1c[c]c(CO)[nH]1 + [H]	499.9
C-H	CC(=O)Nc1[c]cc(CO)[nH]1 + [H]	502.1

CC(=O)NC1CCN(Br)C(=O)C1

bond	radicals formed	bond dissociation enthalpy (kJ/mol)
Br-N	CC(=O)NC1CC[N]C(=O)C1 + [Br]	222.7
C-C	[CH3] + O=[C]NC1CCN(Br)C(=O)C1	372.4
C-H	CC(=O)NC1C[CH]N(Br)C(=O)C1 + [H]	389.2
C-H	CC(=O)NC1[CH]C(=O)N(Br)CC1 + [H]	398.6
C-H	CC(=O)N[C]1CCN(Br)C(=O)C1 + [H]	398.9
C-N	CC([NH])=O + O=C1C[CH]CCN1Br	402.9
C-N	C[C]=O + [NH]C1CCN(Br)C(=O)C1	406.7
C-H	[CH2]C(=O)NC1CCN(Br)C(=O)C1 + [H]	411.8
C-H	CC(=O)NC1[CH]CN(Br)C(=O)C1 + [H]	424.7
N-H	CC(=O)[N]C1CCN(Br)C(=O)C1 + [H]	452.8